Heats of reaction, computed (gas phase, 298.15 K, ±0.6 kcal/mol)

| reaction | type | ΔH (kcal/mol) | Gibbs energy of reaction (kcal/mol) |
| --- | --- | --- | --- |
| CSCC(O)CC(C)(C)C → CSCC(=O)CC(C)(C)C + hydrogen ([H][H]) | loss of hydrogen from the alcohol | 14.3 | 5.4 |
| CSCC(O)CC(C)(C)C + chlorine (ClCl) → CSCC(O)(Cl)CC(C)(C)C + hydrogen chloride (Cl) | chlorination of a saturated carbon | -32.3 | -30.9 |
| CSCC(O)CC(C)(C)C → CSC=CCC(C)(C)C + water (O) | loss of water | 9.4 | -2.2 |
| CSCC(O)CC(C)(C)C → CSCC=CC(C)(C)C + water (O) | loss of water | 9.7 | -2.0 |
| CSCC(O)CC(F)(F)F → CSCC=CC(F)(F)F + water (O) | loss of water | 13.1 | 1.2 |
| CSCC(O)CC(F)(F)F + chlorine (ClCl) → CSCC(O)(Cl)CC(F)(F)F + hydrogen chloride (Cl) | chlorination of a saturated carbon | -31.3 | -30.2 |
| CSCC(O)CC(F)(F)F + methane (C) → CCC(O)CSC + fluoroform (FC(F)F) | exchange of groups with methane | 8.2 | 6.1 |
| CSCC(O)CC(F)(F)F → CSC=CCC(F)(F)F + water (O) | loss of water | 10.5 | -1.3 |
| CSCC(O)CC(N)=O → CSC=CCC(N)=O + water (O) | loss of water | 12.7 | 1.0 |
| CSCC(O)CC(N)=O + hydrogen peroxide (OO) → CS(=O)CC(O)CC(N)=O + water (O) | oxidation of the sulfur atom with hydrogen peroxide | -55.5 | -52.6 |
| CSCC(O)CC(N)=O + water (O) → CSCC(O)CC(=O)O + ammonia (N) | hydrolysis of the C(=O)-N bond | 1.9 | 2.2 |
| CSCC(O)CC(N)=O + chlorine (ClCl) → CSCC(O)(Cl)CC(N)=O + hydrogen chloride (Cl) | chlorination of a saturated carbon | -34.7 | -33.4 |
| CSCC(O)CC1CC1 + hydrogen ([H][H]) → CCCCC(O)CSC | opening of the three-membered ring with hydrogen | -33.9 | -26.2 |
| CSCC(O)CC1CC1 + chlorine (ClCl) → OC(CSCCl)CC1CC1 + hydrogen chloride (Cl) | chlorination of a saturated carbon | -26.1 | -24.9 |
| CSCC(O)CC1CC1 + hydrogen peroxide (OO) → CS(=O)CC(O)CC1CC1 + water (O) | oxidation of the sulfur atom with hydrogen peroxide | -53.3 | -51.3 |
| CSCC(O)CC1CC1 → CSCC(=O)CC1CC1 + hydrogen ([H][H]) | loss of hydrogen from the alcohol | 15.5 | 6.5 |
| CSCC(O)CCO + hydrogen peroxide (OO) → CS(=O)CC(O)CCO + water (O) | oxidation of the sulfur atom with hydrogen peroxide | -54.9 | -52.3 |
| CSCC(O)CCO + methane (C) → ethanol (CCO) + CSCC(C)O | exchange of groups with methane | 3.1 | 1.1 |
| CSCC(O)CCO → CSCC=CCO + water (O) | loss of water | 12.3 | 0.7 |
| CSCC(O)CCO + chlorine (ClCl) → CSCC(O)C(Cl)CO + hydrogen chloride (Cl) | chlorination of a saturated carbon | -30.1 | -28.8 |
| CSCC(O)CF → CSCC(=O)CF + hydrogen ([H][H]) | loss of hydrogen from the alcohol | 17.7 | 8.7 |
| CSCC(O)CF + chlorine (ClCl) → CSCC(O)C(F)Cl + hydrogen chloride (Cl) | chlorination of a saturated carbon | -30.2 | -29.2 |
| CSCC(O)CF → CSC=CCF + water (O) | loss of water | 11.8 | 0.1 |
| CSCC(O)CF + chlorine (ClCl) → CSC(Cl)C(O)CF + hydrogen chloride (Cl) | chlorination of a saturated carbon | -27.3 | -26.6 |
| CSCC(O)CN(C)C → CSC=CCN(C)C + water (O) | loss of water | 11.7 | -0.2 |
| CSCC(O)CN(C)C → CSCC(=O)CN(C)C + hydrogen ([H][H]) | loss of hydrogen from the alcohol | 16.3 | 7.1 |
| CSCC(O)CN(C)C → CSCC=CN(C)C + water (O) | loss of water | 7.2 | -4.7 |
| CSCC(O)CN(C)C + chlorine (ClCl) → CSC(Cl)C(O)CN(C)C + hydrogen chloride (Cl) | chlorination of a saturated carbon | -28.6 | -28.0 |
| CSCC(O)CNC(C)=O + hydrogen peroxide (OO) → CC(=O)NCC(O)CS(C)=O + water (O) | oxidation of the sulfur atom with hydrogen peroxide | -52.5 | -50.1 |
| CSCC(O)CNC(C)=O + methane (C) → N-methylacetamide (CNC(C)=O) + CSCC(C)O | exchange of groups with methane | 5.8 | 2.7 |
| CSCC(O)CNC(C)=O → CSC=CCNC(C)=O + water (O) | loss of water | 13.7 | 2.0 |
| CSCC(O)CNC(C)=O + methane (C) → CCNC(C)=O + CSCCO | exchange of groups with methane | 8.4 | 5.7 |